Computed forces (±0.00018 hartree/bohr), one bond to hydrogen stretched or pressed. Atoms in the order of the SMILES, hydrogens last

molecule	bond	relaxed length (bohr)	length (bohr)	force on H, away from its neighbour (hartree/bohr)	energy above the relaxed shape (hartree)
O=C[C@H](/C=C/B(O)O)CCO	C9–H18	2.061	2.267	-0.0505	0.0057